Effects of one substituent (computed, isolated molecules, 298.15 K, machine-learned potential, ±2 kJ/mol)

**Bond dissociation enthalpy**

substituent: molecule; product; bond dissociation enthalpy (kJ/mol)
- acetoxy: CC(=O)Nc1ccc(OC(C)=O)[nH]1; CC(=O)NC1=CC=C(OC(C)=O)[N]1 + [H]; 328
- mercapto: CC(=O)Nc1ccc(S)[nH]1; CC(=O)NC1=CC=C(S)[N]1 + [H]; 335
- methylthio: CSc1ccc(NC(C)=O)[nH]1; CSC1=CC=C(NC(C)=O)[N]1 + [H]; 335
- hydroxymethyl: CC(=O)Nc1ccc(CO)[nH]1; CC(=O)NC1=CC=C(CO)[N]1 + [H]; 359
- carboxy: CC(=O)Nc1ccc(C(=O)O)[nH]1; CC(=O)NC1=CC=C(C(=O)O)[N]1 + [H]; 377

substituent: molecule; product; bond dissociation enthalpy (kJ/mol)
- isopropyl: CC(C)C(NC(=O)c1ccccc1)C(=O)O; CC(C)C(N[C]=O)C(=O)O + [c]1ccccc1; 426
- cyclopropyl: O=C(NC(C(=O)O)C1CC1)c1ccccc1; O=[C]NC(C(=O)O)C1CC1 + [c]1ccccc1; 427
- ethyl: CCC(NC(=O)c1ccccc1)C(=O)O; CCC(N[C]=O)C(=O)O + [c]1ccccc1; 427
- H: O=C(O)CNC(=O)c1ccccc1; O=[C]NCC(=O)O + [c]1ccccc1; 427
- methoxycarbonyl: COC(=O)C(NC(=O)c1ccccc1)C(=O)O; COC(=O)C(N[C]=O)C(=O)O + [c]1ccccc1; 441

**Deprotonation enthalpy**

substituent: molecule; product; deprotonation enthalpy (kJ/mol)
- formyl: CSCC(=O)Nc1cccc(C=O)c1; CS[CH-]C(=O)Nc1cccc(C=O)c1; 1462
- chloro: CSCC(=O)Nc1cccc(Cl)c1; CS[CH-]C(=O)Nc1cccc(Cl)c1; 1468
- mercapto: CSCC(=O)Nc1cccc(S)c1; CS[CH-]C(=O)Nc1cccc(S)c1; 1471
- acetamido: CSCC(=O)Nc1cccc(NC(C)=O)c1; CS[CH-]C(=O)Nc1cccc(NC(C)=O)c1; 1475
- amino: CSCC(=O)Nc1cccc(N)c1; CS[CH-]C(=O)Nc1cccc(N)c1; 1487